A distorted molecule, calculated positions (Å) and forces (eV/Å, ±0.009). Atoms in the order of the SMILES, hydrogens last

## O=C(CCl)CCC(=O)C1CC1

Energy above the relaxed shape: 0.499 eV

atom	x (Å)	y (Å)	z (Å)	Fx (eV/Å)	Fy (eV/Å)	Fz (eV/Å)
O1	-0.337	-0.889	2.464	0.000	0.042	0.017
C2	-0.995	-1.358	1.563	0.031	-0.096	-0.027
C3	-2.504	-1.355	1.647	-0.027	-0.006	0.034
Cl4	-3.164	-2.975	1.294	-0.005	0.009	-0.001
C5	-0.353	-1.937	0.321	0.066	-0.170	0.077
C6	0.834	-1.095	-0.103	-0.724	0.388	-0.034
C7	0.311	0.329	-0.480	10.747	-3.119	-0.761
O8	-0.760	0.647	-0.398	-8.784	2.634	0.639
C9	1.462	1.226	-0.950	-1.055	0.120	0.128
C10	1.058	2.284	-1.954	0.121	-0.027	-0.047
C11	1.316	2.680	-0.547	0.050	-0.055	0.031
H12	-2.898	-0.670	0.900	-0.018	0.005	0.002
H13	-2.818	-1.067	2.644	0.004	-0.003	-0.018
H14	-1.091	-2.007	-0.476	-0.005	-0.017	-0.010
H15	-0.035	-2.954	0.560	-0.056	-0.019	0.013
H16	1.360	-1.542	-0.950	-0.089	0.148	-0.050
H17	1.559	-1.011	0.709	-0.069	0.163	-0.021
H18	2.461	0.821	-1.015	-0.145	-0.161	0.072
H19	0.029	2.246	-2.275	-0.022	0.027	-0.044
H20	1.788	2.541	-2.706	-0.031	0.040	-0.011
H21	0.457	2.899	0.069	0.021	0.054	0.011
H22	2.224	3.212	-0.314	-0.008	0.043	0.001